## Bond strengths, calculated (isolated molecules, 298.15 K, some bonds left out, from a machine-learned potential, ±2 kJ/mol)

### O=C(O)C1CC(C(F)(F)F)CCS1

bond: radicals formed | bond dissociation enthalpy (kJ/mol)
C-C: O=[C]O + FC(F)(F)C1C[CH]SCC1 | 354
C-H: O=C(O)C1CC(C(F)(F)F)C[CH]S1 + hydrogen atom, [H] | 396
C-H: O=C(O)C1[CH]C(C(F)(F)F)CCS1 + hydrogen atom, [H] | 415
C-H: O=C(O)C1CC(C(F)(F)F)[CH]CS1 + hydrogen atom, [H] | 416
C-H: O=C(O)C1C[C](C(F)(F)F)CCS1 + hydrogen atom, [H] | 419
C-C: O=C(O)C1C[CH]CCS1 + F[C](F)F | 421
O-H: [O]C(=O)C1CC(C(F)(F)F)CCS1 + hydrogen atom, [H] | 443
C-O: O=[C]C1CC(C(F)(F)F)CCS1 + hydroxyl radical, [OH] | 456
C-F: O=C(O)C1CC([C](F)F)CCS1 + fluorine atom, [F] | 535

### O=C(O)C1CC(S)(Br)CC(Br)(C(F)(F)F)S1

C-Br: O=C(O)C1CC(S)(Br)C[C](C(F)(F)F)S1 + bromine atom, [Br] | 231
C-Br: O=C(O)C1C[C](S)CC(Br)(C(F)(F)F)S1 + bromine atom, [Br] | 248
C-S: O=C(O)C1C[C](Br)CC(Br)(C(F)(F)F)S1 + sulfanyl radical, [SH] | 284
C-C: O=C(O)C1CC(S)(Br)C[C](Br)S1 + F[C](F)F | 347
S-H: O=C(O)C1CC([S])(Br)CC(Br)(C(F)(F)F)S1 + hydrogen atom, [H] | 362
C-O: O=[C]C1CC(S)(Br)CC(Br)(C(F)(F)F)S1 + hydroxyl radical, [OH] | 458
O-H: [O]C(=O)C1CC(S)(Br)CC(Br)(C(F)(F)F)S1 + hydrogen atom, [H] | 468
C-F: O=C(O)C1CC(S)(Br)CC(Br)([C](F)F)S1 + fluorine atom, [F] | 509

### O=C(O)C1CCC(F)N1

C-H: O=C(O)[C]1CCC(F)N1 + hydrogen atom, [H] | 333
C-C: O=[C]O + FC1CC[CH]N1 | 358
C-H: O=C(O)C1[CH]CC(F)N1 + hydrogen atom, [H] | 413
C-H: O=C(O)C1CC[C](F)N1 + hydrogen atom, [H] | 414
C-H: O=C(O)C1C[CH]C(F)N1 + hydrogen atom, [H] | 420
N-H: O=C(O)C1CCC(F)[N]1 + hydrogen atom, [H] | 431
C-O: O=[C]C1CCC(F)N1 + hydroxyl radical, [OH] | 457
O-H: [O]C(=O)C1CCC(F)N1 + hydrogen atom, [H] | 461
C-F: O=C(O)C1CC[CH]N1 + fluorine atom, [F] | 479

### O=C(O)C1CCC(O)(Cl)CNC1

C-Cl: O=C(O)C1CC[C](O)CNC1 + chlorine atom, [Cl] | 351
C-H: O=C(O)[C]1CCC(O)(Cl)CNC1 + hydrogen atom, [H] | 367
C-C: O=[C]O + OC1(Cl)CC[CH]CNC1 | 368
C-H: O=C(O)C1CCC(O)(Cl)[CH]NC1 + hydrogen atom, [H] | 371
C-H: O=C(O)C1[CH]NCC(O)(Cl)CC1 + hydrogen atom, [H] | 383
C-O: O=C(O)C1CC[C](Cl)CNC1 + hydroxyl radical, [OH] | 394
C-H: O=C(O)C1C[CH]C(O)(Cl)CNC1 + hydrogen atom, [H] | 404
N-H: O=C(O)C1CCC(O)(Cl)C[N]C1 + hydrogen atom, [H] | 405
C-H: O=C(O)C1[CH]CC(O)(Cl)CNC1 + hydrogen atom, [H] | 406
O-H: [O]C1(Cl)CCC(C(=O)O)CNC1 + hydrogen atom, [H] | 424
C-O: O=[C]C1CCC(O)(Cl)CNC1 + hydroxyl radical, [OH] | 456
O-H: [O]C(=O)C1CCC(O)(Cl)CNC1 + hydrogen atom, [H] | 460

### O=C(O)C1CCC(OCc2cccc3cccnc23)C1F

C-O: [O]C1CCC(C(=O)O)C1F + [CH2]c1cccc2cccnc12 | 304
C-H: O=C(O)C1CCC(O[CH]c2cccc3cccnc23)C1F + hydrogen atom, [H] | 340
C-O: O=C(O)C1CC[CH]C1F + [O]Cc1cccc2cccnc12 | 353
C-H: O=C(O)[C]1CCC(OCc2cccc3cccnc23)C1F + hydrogen atom, [H] | 380
C-C: O=[C]O + FC1[CH]CCC1OCc1cccc2cccnc12 | 380
C-H: O=C(O)C1CC[C](OCc2cccc3cccnc23)C1F + hydrogen atom, [H] | 392
C-H: O=C(O)C1[CH]CC(OCc2cccc3cccnc23)C1F + hydrogen atom, [H] | 413
C-H: O=C(O)C1C[CH]C(OCc2cccc3cccnc23)C1F + hydrogen atom, [H] | 416
C-H: O=C(O)C1CCC(OCc2cccc3cccnc23)[C]1F + hydrogen atom, [H] | 419
C-C: [CH2]OC1CCC(C(=O)O)C1F + [c]1cccc2cccnc12 | 429
C-H: O=C(O)C1CCC(OCc2cccc3cc[c]nc23)C1F + hydrogen atom, [H] | 444
C-O: O=[C]C1CCC(OCc2cccc3cccnc23)C1F + hydroxyl radical, [OH] | 457
O-H: [O]C(=O)C1CCC(OCc2cccc3cccnc23)C1F + hydrogen atom, [H] | 460
C-F: O=C(O)C1[CH]C(OCc2cccc3cccnc23)CC1 + fluorine atom, [F] | 470
C-H: O=C(O)C1CCC(OCc2cccc3[c]ccnc23)C1F + hydrogen atom, [H] | 470
C-H: O=C(O)C1CCC(OCc2cc[c]c3cccnc23)C1F + hydrogen atom, [H] | 475
C-H: O=C(O)C1CCC(OCc2[c]ccc3cccnc23)C1F + hydrogen atom, [H] | 475
C-H: O=C(O)C1CCC(OCc2c[c]cc3cccnc23)C1F + hydrogen atom, [H] | 475
C-H: O=C(O)C1CCC(OCc2cccc3c[c]cnc23)C1F + hydrogen atom, [H] | 478

### O=C(O)C1CCC1Cl

C-Cl: O=C(O)C1[CH]CC1 + chlorine atom, [Cl] | 364
C-C: O=[C]O + ClC1[CH]CC1 | 390
C-H: O=C(O)[C]1CCC1Cl + hydrogen atom, [H] | 399
C-H: O=C(O)C1CC[C]1Cl + hydrogen atom, [H] | 410
C-H: O=C(O)C1C[CH]C1Cl + hydrogen atom, [H] | 423
C-H: O=C(O)C1[CH]CC1Cl + hydrogen atom, [H] | 425
C-O: O=[C]C1CCC1Cl + hydroxyl radical, [OH] | 458
O-H: [O]C(=O)C1CCC1Cl + hydrogen atom, [H] | 461